Conformers, calculated (isolated molecules, atoms numbered as in the SMILES, hydrogens last, machine-learned potential, ±0.004 eV):

CC#Cc1cc(CF)[nH]n1

conformer	shape	energy above the lowest (eV)
1	C5-C6-C7-F8 -179°	0.000
2	C5-C6-C7-F8 0°	0.083

CC#Cc1cc(COC)[nH]n1

conformer	shape	energy above the lowest (eV)
1	C5-C6-C7-O8 141°; C6-C7-O8-C9 -71°	0.000
2	C5-C6-C7-O8 164°; C6-C7-O8-C9 175°	0.014
3	C5-C6-C7-O8 65°; C6-C7-O8-C9 63°	0.066

CC#Cc1cc(OC(F)(F)F)[nH]n1

conformer	shape	energy above the lowest (eV)
1	C5-C6-O7-C8 -69°; C6-O7-C8-F9 -57°	0.000
2	C5-C6-O7-C8 -1°; C6-O7-C8-F9 61°	0.011

CC(=O)Cc1cc(-c2ccc(Cl)cc2)n[nH]1

conformer	shape	energy above the lowest (eV)
1	C1-C2-C4-C5 158°; C2-C4-C5-C6 -154°; C6-C7-C8-C9 179°; hydrogen bond N16-H···O3 2.12 Å	0.000
2	C1-C2-C4-C5 129°; C2-C4-C5-C6 -135°; C6-C7-C8-C9 176°; hydrogen bond N16-H···O3 2.27 Å	0.015